# Isomers, computed (isolated molecules, 298.15 K, from a machine-learned potential, ±1.4 kJ/mol)

## C18H30N2O2S

isomer: ΔH relative to the lowest isomer listed (kJ/mol)
O=C(O[C@@H]1CCC[C@@H]2CCSC[C@H]21)N1CCC[C@@H]2CCCN[C@@H]21: 25
O=C(O[C@@H]1CCC[C@@H]2CCSC[C@@H]21)N1CCC[C@@H]2CCCN[C@H]21: 9
O=C(O[C@@H]1CCC[C@@H]2CCSC[C@H]21)N1CCC[C@@H]2CCCN[C@H]21: 2
O=C(O[C@@H]1CCC[C@@H]2CCSC[C@@H]21)N1CCC[C@@H]2CCCN[C@@H]21: 0

## C6H8N2O

CC#C[C@@H]1NC(=O)[C@@H]1N: 226
C#CN1C[C@@H](N)CC1=O: 200
CC[C@@H]1NC(=O)[C@@H]1C#N: 82
C[C@@H]1C(=O)N[C@H]1CC#N: 71
N#CN1CCCCC1=O: 53
C[C@@H]1CC(=O)N(C#N)C1: 46
N#C[C@@H]1CCNC(=O)C1: 6
N#CC[C@@H]1CCC(=O)N1: 0

## C14H15ClN4O5

COc1c[nH]c(C(=O)COC(=O)[C@@H]2C[C@]2(Cl)Oc2cn(C)nn2)c1: 1
COc1c[nH]c(C(=O)COC(=O)[C@@H]2C[C@@]2(Cl)Oc2cn(C)nn2)c1: 0